# Enthalpies of homolysis of CCCC=CCSC (calculated, gas phase, 298.15 K, ±1.9 kJ/mol)

bond,radicals formed,enthalpy of homolysis (kJ/mol)
C-H,CCCC=[C]CSC + [H],459.4
C-H,CCC[C]=CCSC + [H],453.9
C-H,[CH2]CCC=CCSC + [H],424.7
C-C,[CH2]CC + [CH]=CCSC,423.9
C-H,C[CH]CC=CCSC + [H],414.0
C-C,[CH]=CCCC + [CH2]SC,395.6
C-H,[CH2]SCC=CCCC + [H],392.7
C-C,[CH3] + [CH2]CC=CCSC,375.6
C-H,CC[CH]C=CCSC + [H],363.1
C-H,CCCC=C[CH]SC + [H],345.9
C-S,CCCC=CC[S] + [CH3],313.0
C-C,[CH2]C + [CH2]C=CCSC,309.9
C-S,[CH2]C=CCCC + C[S],249.3